Torsional profiles, calculated (gas phase, the rest relaxed at each angle, atoms numbered as in the SMILES, hydrogens last, ±0.004 eV):

**CB(C)CCCl**

B2-C4-C5-Cl6 angle (degrees): relative energy (eV)
0: 0.181
30: 0.086
60: 0.000
90: 0.050
120: 0.142
150: 0.057
180: 0.005
210: 0.057
240: 0.142
270: 0.050
300: 0.000
330: 0.086

**C#C/C=C/C=C**

C3-C4-C5-C6 angle (degrees): relative energy (eV)
0: 0.153
30: 0.136
60: 0.186
90: 0.286
120: 0.247
150: 0.075
180: 0.000
210: 0.075
240: 0.247
270: 0.286
300: 0.186
330: 0.136

**COc1ccc(N(C)C)s1**

C1-O2-C3-C4 angle (degrees): relative energy (eV)
0: 0.000
30: 0.038
60: 0.075
90: 0.060
120: 0.047
150: 0.047
180: 0.058
210: 0.047
240: 0.047
270: 0.060
300: 0.075
330: 0.038

**Clc1ccc([C@@H]2CCO2)cc1**

C4-C5-C6-C7 angle (degrees): relative energy (eV)
0: 0.091
30: 0.061
60: 0.009
90: 0.002
120: 0.021
150: 0.054
180: 0.091
210: 0.056
240: 0.009
270: 0.001
300: 0.022
330: 0.056

**C#C[C@@H](O)S**

C2-C3-S5-H9 angle (degrees): relative energy (eV)
0: 0.057
30: 0.068
60: 0.097
90: 0.148
120: 0.136
150: 0.041
180: 0.000
210: 0.076
240: 0.167
270: 0.141
300: 0.064
330: 0.040